# Electron affinities of radicals, calculated (isolated molecules, 298.15 K, ±0.019 eV)

radical: anion | electron affinity (eV)
OC([SiH3])[S]: OC([SiH3])[S-] | 2.520
CC#CCC([NH])=S: CC#CCC([NH-])=S | 2.835
[CH2]C(=O)Oc1cocc1OC: [CH2-]C(=O)Oc1cocc1OC | 2.168
[C]#CCC(=O)CC: [C-]#CCC(=O)CC | 3.259
C#C[CH]C(=O)CC: C#C[CH-]C(=O)CC | 2.063
C#CCC(=O)[CH]C: C#CCC(=O)[CH-]C | 1.824